Reaction enthalpies from bond strengths, calculated (gas phase, 298.15 K, bond dissociation enthalpies in kJ/mol, ±3 kJ/mol)

C=CNC(C(=O)O)c1ccc([N+](=O)[O-])cc1 + S -> O=C(O)S + C=CNCc1ccc([N+](=O)[O-])cc1; broken C-C in C=CNC(C(=O)O)c1ccc([N+](=O)[O-])cc1 295.3, S-H in S 380.5; formed C-S in O=C(O)S 326.6, C-H in C=CNCc1ccc([N+](=O)[O-])cc1 328.4; ΔH 675.8 - 655.0 = 20.8 kJ/mol